Bond dissociation enthalpy by substituent, computed (isolated molecules, 298.15 K, ±2 kJ/mol)

substituent: molecule, product, bond dissociation enthalpy (kJ/mol)
bromo: C=CC(O)CC(=O)CBr, [CH2]C(O)C=C + O=[C]CBr, 360
H: C=CC(O)CC(C)=O, [CH2]C(O)C=C + C[C]=O, 362
phenoxy: C=CC(O)CC(=O)COc1ccccc1, [CH2]C(O)C=C + O=[C]COc1ccccc1, 363
trimethylsilyl: C=CC(O)CC(=O)C[Si](C)(C)C, [CH2]C(O)C=C + C[Si](C)(C)C[C]=O, 364
fluoro: C=CC(O)CC(=O)CF, [CH2]C(O)C=C + O=[C]CF, 364
benzyl: C=CC(O)CC(=O)CCc1ccccc1, [CH2]C(O)C=C + O=[C]CCc1ccccc1, 364
2-hydroxyethyl: C=CC(O)CC(=O)CCCO, [CH2]C(O)C=C + O=[C]CCCO, 364

phenyl: OCC#CCc1ccccc1, OCC#C[CH]c1ccccc1 + [H], 329
vinyl: C=CCC#CCO, C=C[CH]C#CCO + [H], 329
dimethylamino: CN(C)CC#CCO, CN(C)[CH]C#CCO + [H], 336
ethynyl: C#CCC#CCO, C#C[CH]C#CCO + [H], 337
amino: NCC#CCO, N[CH]C#CCO + [H], 339
acetamido: CC(=O)NCC#CCO, CC(=O)N[CH]C#CCO + [H], 342
methylthio: CSCC#CCO, CS[CH]C#CCO + [H], 343
formyl: O=CCC#CCO, O=C[CH]C#CCO + [H], 345
hydroxy: OCC#CCO, O[CH]C#CCO + [H], 347
mercapto: OCC#CCS, OCC#C[CH]S + [H], 348
acetyl: CC(=O)CC#CCO, CC(=O)[CH]C#CCO + [H], 349
methoxy: COCC#CCO, CO[CH]C#CCO + [H], 350
cyano: N#CCC#CCO, N#C[CH]C#CCO + [H], 350
carboxy: O=C(O)CC#CCO, O=C(O)[CH]C#CCO + [H], 356
methoxycarbonyl: COC(=O)CC#CCO, COC(=O)[CH]C#CCO + [H], 356
cyclopropyl: OCC#CCC1CC1, OCC#C[CH]C1CC1 + [H], 359
carbamoyl: NC(=O)CC#CCO, NC(=O)[CH]C#CCO + [H], 361
nitro: O=[N+]([O-])CC#CCO, O=[N+]([O-])[CH]C#CCO + [H], 364
chloro: OCC#CCCl, OCC#C[CH]Cl + [H], 364
acetoxy: CC(=O)OCC#CCO, CC(=O)O[CH]C#CCO + [H], 365
bromo: OCC#CCBr, OCC#C[CH]Br + [H], 369
methyl: CCC#CCO, C[CH]C#CCO + [H], 370
benzyl: OCC#CCCc1ccccc1, OCC#C[CH]Cc1ccccc1 + [H], 371
ethyl: CCCC#CCO, CC[CH]C#CCO + [H], 371
fluoro: OCC#CCF, OCC#C[CH]F + [H], 372
aminomethyl: NCCC#CCO, NC[CH]C#CCO + [H], 374
isopropyl: CC(C)CC#CCO, CC(C)[CH]C#CCO + [H], 375
tert-butyl: CC(C)(C)CC#CCO, CC(C)(C)[CH]C#CCO + [H], 376
hydroxymethyl: OCC#CCCO, OCC#C[CH]CO + [H], 379
methylsulfonyl: CS(=O)(=O)CC#CCO, CS(=O)(=O)[CH]C#CCO + [H], 380
H: CC#CCO, [CH2]C#CCO + [H], 381
trifluoromethyl: OCC#CCC(F)(F)F, OCC#C[CH]C(F)(F)F + [H], 384

vinyl: C=CCOC(=O)C(N)C(N)=O, [CH2]C=C + NC(=O)C(N)C([O])=O, 315
ethynyl: C#CCOC(=O)C(N)C(N)=O, C#C[CH2] + NC(=O)C(N)C([O])=O, 317
cyano: N#CCOC(=O)C(N)C(N)=O, [CH2]C#N + NC(=O)C(N)C([O])=O, 326
phenyl: NC(=O)C(N)C(=O)OCc1ccccc1, NC(=O)C(N)C([O])=O + [CH2]c1ccccc1, 328
formyl: NC(=O)C(N)C(=O)OCC=O, NC(=O)C(N)C([O])=O + [CH2]C=O, 345
methylthio: CSCOC(=O)C(N)C(N)=O, [CH2]SC + NC(=O)C(N)C([O])=O, 349
mercapto: NC(=O)C(N)C(=O)OCS, NC(=O)C(N)C([O])=O + [CH2]S, 354
methoxycarbonyl: COC(=O)COC(=O)C(N)C(N)=O, [CH2]C(=O)OC + NC(=O)C(N)C([O])=O, 355
acetyl: CC(=O)COC(=O)C(N)C(N)=O, [CH2]C(C)=O + NC(=O)C(N)C([O])=O, 357
carboxy: NC(=O)C(N)C(=O)OCC(=O)O, NC(=O)C(N)C([O])=O + [CH2]C(=O)O, 364
chloro: NC(=O)C(N)C(=O)OCCl, NC(=O)C(N)C([O])=O + [CH2]Cl, 366
bromo: NC(=O)C(N)C(=O)OCBr, NC(=O)C(N)C([O])=O + [CH2]Br, 368
acetamido: CC(=O)NCOC(=O)C(N)C(N)=O, [CH2]NC(C)=O + NC(=O)C(N)C([O])=O, 370
dimethylamino: CN(C)COC(=O)C(N)C(N)=O, [CH2]N(C)C + NC(=O)C(N)C([O])=O, 370
cyclopropyl: NC(=O)C(N)C(=O)OCC1CC1, NC(=O)C(N)C([O])=O + [CH2]C1CC1, 371
trifluoromethyl: NC(=O)C(N)C(=O)OCC(F)(F)F, NC(=O)C(N)C([O])=O + [CH2]C(F)(F)F, 372
nitro: NC(=O)C(N)C(=O)OC[N+](=O)[O-], NC(=O)C(N)C([O])=O + [CH2][N+](=O)[O-], 372
H: COC(=O)C(N)C(N)=O, [CH3] + NC(=O)C(N)C([O])=O, 372
amino: NCOC(=O)C(N)C(N)=O, [CH2]N + NC(=O)C(N)C([O])=O, 372
methylsulfonyl: CS(=O)(=O)COC(=O)C(N)C(N)=O, [CH2]S(C)(=O)=O + NC(=O)C(N)C([O])=O, 377
methyl: CCOC(=O)C(N)C(N)=O, [CH2]C + NC(=O)C(N)C([O])=O, 381
carbamoyl: NC(=O)COC(=O)C(N)C(N)=O, [CH2]C(N)=O + NC(=O)C(N)C([O])=O, 382
acetoxy: CC(=O)OCOC(=O)C(N)C(N)=O, [CH2]OC(C)=O + NC(=O)C(N)C([O])=O, 383
ethyl: CCCOC(=O)C(N)C(N)=O, [CH2]CC + NC(=O)C(N)C([O])=O, 383
methoxy: COCOC(=O)C(N)C(N)=O, [CH2]OC + NC(=O)C(N)C([O])=O, 384
benzyl: NC(=O)C(N)C(=O)OCCc1ccccc1, NC(=O)C(N)C([O])=O + [CH2]Cc1ccccc1, 385
isopropyl: CC(C)COC(=O)C(N)C(N)=O, [CH2]C(C)C + NC(=O)C(N)C([O])=O, 385
tert-butyl: CC(C)(C)COC(=O)C(N)C(N)=O, [CH2]C(C)(C)C + NC(=O)C(N)C([O])=O, 390
aminomethyl: NCCOC(=O)C(N)C(N)=O, [CH2]CN + NC(=O)C(N)C([O])=O, 394
hydroxy: NC(=O)C(N)C(=O)OCO, NC(=O)C(N)C([O])=O + [CH2]O, 395
fluoro: NC(=O)C(N)C(=O)OCF, NC(=O)C(N)C([O])=O + [CH2]F, 398
hydroxymethyl: NC(=O)C(N)C(=O)OCCO, NC(=O)C(N)C([O])=O + [CH2]CO, 401